Bonds broken and formed, computed (isolated molecules, 298.15 K, bond dissociation enthalpies in kcal/mol, ±0.5 kcal/mol)

COCCC(C)C#N + chloromethane, CCl → CCC(C#N)CCOC + hydrogen chloride, Cl
Broken: C-H in COCCC(C)C#N 103.0, C-Cl in chloromethane, CCl 83.6
Formed: C-C in CCC(C#N)CCOC 91.4, H-Cl in hydrogen chloride, Cl 103.0
ΔH = 186.6 - 194.4 = -7.8 kcal/mol